Computed proton affinities (gas phase, 298.15 K, machine-learned potential, ±0.03 eV)

CC(=O)OC1C=C(c2ccco2)C1:

ion formed	atom	proton affinity (eV)
CC(=[OH+])OC1C=C(c2ccco2)C1	O	8.926
CC(=O)[OH+]C1C=C(c2ccco2)C1	O	8.098

Nc1ccc(C2NC(=O)C2c2ccccc2)cc1:

ion formed	atom	proton affinity (eV)
Nc1ccc(C2NC(=[OH+])C2c2ccccc2)cc1	O	9.381
[NH3+]c1ccc(C2NC(=O)C2c2ccccc2)cc1	N	9.112